# Calculated reaction thermochemistry (isolated molecules, 298.15 K, ±0.7 kcal/mol)

| reaction | ΔH (kcal/mol) | ΔG (kcal/mol) |
| --- | --- | --- |
| C=CCOC(=O)CS(C)(=O)=O + Br = CS(=O)(=O)CC(=O)OCCCBr | -19.5 | -8.3 |
| C=CCOC(=O)CSC + Br = CSCC(=O)OCC(C)Br | -19.3 | -8.6 |
| C=CCOC(=O)C[N+](=O)[O-] + O = CC(O)COC(=O)C[N+](=O)[O-] | -13.7 | -2.5 |
| C=CCOC(=O)Cc1ccc(OC)cc1 + ClCl = C=CCOC(=O)Cc1ccc(OC)cc1Cl + Cl | -30.0 | -29.1 |